**Proton affinities (calculated, isolated molecules, 298.15 K, machine-learned potential, ±0.5 kcal/mol)**

**OB(O)c1ncno1**

ion formed	atom	proton affinity (kcal/mol)
OB(O)c1[nH+]cno1	N	203.6
OB(O)c1nc[nH+]o1	N	193.9
OB([OH2+])c1ncno1	O	168.8

**OB(O)c1ncon1**

ion formed	atom	proton affinity (kcal/mol)
OB(O)c1noc[nH+]1	N	208.6
OB(O)c1nco[nH+]1	N	202.1

**OB(O)c1nnc[nH]1**

ion formed	atom	proton affinity (kcal/mol)
OB(O)c1[nH]cn[nH+]1	N	222.9
OB(O)c1n[nH+]c[nH]1	N	220.6

**OB(O)c1nncs1**

ion formed	atom	proton affinity (kcal/mol)
OB(O)c1[nH+]ncs1	N	221.7
OB(O)c1n[nH+]cs1	N	217.8
OB([OH2+])c1nncs1	O	166.4

**OB(O)c1nnncc1NC(F)(F)F**

ion formed	atom	proton affinity (kcal/mol)
OB(O)c1n[nH+]ncc1NC(F)(F)F	N	218.3
OB(O)c1[nH+]nncc1NC(F)(F)F	N	212.1
OB(O)c1nn[nH+]cc1NC(F)(F)F	N	210.6
OB(O)c1nnncc1[NH2+]C(F)(F)F	N	181.1

**OB(O)c1nnno1**

ion formed	atom	proton affinity (kcal/mol)
OB(O)c1[nH+]nno1	N	200.0
OB(O)c1n[nH+]no1	N	189.2
OB(O)c1nn[nH+]o1	N	178.3